**Conformers (calculated, gas phase, atoms numbered as in the SMILES, hydrogens last, machine-learned potential, ±0.4 kJ/mol)**

NC(=O)[C@@H]1CCC[C@@H]2NCCCC[C@@H]2C1

conformer: shape, energy above the lowest (kJ/mol)
1: H16-N1-C2-O3 -177°; N1-C2-C4-C5 -105°, 0.00
2: H16-N1-C2-O3 175°; N1-C2-C4-C5 -138°, 0.08
3: H16-N1-C2-O3 -169°; N1-C2-C4-C5 80°, 2.17
4: H16-N1-C2-O3 3°; N1-C2-C4-C5 -123°, 7.74

NC(=O)[C@@H]1CCC[C@H]2NCCCC[C@H]2C1

1: H16-N1-C2-O3 -8°; N1-C2-C4-C5 -177°, 0.00
2: H16-N1-C2-O3 173°; N1-C2-C4-C5 -177°, 0.09
3: H16-N1-C2-O3 3°; N1-C2-C4-C5 -7°, 5.11
4: H16-N1-C2-O3 175°; N1-C2-C4-C5 -151°, 13.20
5: H16-N1-C2-O3 3°; N1-C2-C4-C5 -65°, 15.97

C#CC=C=CNC(C)=O

1: C4-C5-N6-C7 -179°; C5-N6-C7-C8 -178°, 0.00
2: C4-C5-N6-C7 -179°; C5-N6-C7-C8 179°, 0.02
3: C4-C5-N6-C7 -177°; C5-N6-C7-C8 -1°, 8.97
4: C4-C5-N6-C7 16°; C5-N6-C7-C8 2°, 12.62

N#C[C@@H]1CC[C@@H](C(=O)[C@@H]2O[C@@H]3[C@H]2SCN[C@H]3C(N)=O)C1

1: C5-C6-C7-O8 95°; C6-C7-C9-O10 -59°; N15-C16-C17-N18 -28°; C16-C17-N18-H34 4°, 0.00
2: C5-C6-C7-O8 108°; C6-C7-C9-O10 8°; N15-C16-C17-N18 -34°; C16-C17-N18-H34 180°, 1.47
3: C5-C6-C7-O8 104°; C6-C7-C9-O10 14°; N15-C16-C17-N18 -32°; C16-C17-N18-H34 -179°, 1.59
4: C5-C6-C7-O8 -7°; C6-C7-C9-O10 -88°; N15-C16-C17-N18 -27°; C16-C17-N18-H34 2°, 2.86
5: C5-C6-C7-O8 10°; C6-C7-C9-O10 -79°; N15-C16-C17-N18 -28°; C16-C17-N18-H34 -177°, 3.96